# Calculated reaction enthalpies from bond strengths (gas phase, 298.15 K, bond dissociation enthalpies in kcal/mol, ±0.6 kcal/mol)

CC(C)(C)C(O)=CC(=O)CC1CO1 + chlorine (ClCl) -> chlorooxirane (ClC1CO1) + CC(C)(C)C(O)=CC(=O)CCl; broken C-C in CC(C)(C)C(O)=CC(=O)CC1CO1 89.5, Cl-Cl in chlorine (ClCl) 57.8; formed C-Cl in chlorooxirane (ClC1CO1) 89.2, C-Cl in CC(C)(C)C(O)=CC(=O)CCl 75.9; ΔH 147.3 - 165.1 = -17.8 kcal/mol

NC(=O)CC=CCC(=O)O + methane (C) -> propionic acid (CCC(=O)O) + C=CCC(N)=O; broken C-C in NC(=O)CC=CCC(=O)O 99.6, C-H in methane (C) 104.7; formed C-C in propionic acid (CCC(=O)O) 86.7, C-H in C=CCC(N)=O 110.8; ΔH 204.3 - 197.5 = 6.8 kcal/mol